Calculated geometry and vibrations (gas phase, Å, at the energy minimum)

C#CCC(=O)N(C)CCl, C6H8ClNO

Vibrational wavenumbers, cm⁻¹: 58, 67, 85, 93, 125, 177, 302, 330, 382, 399, 427, 472, 590, 652, 661, 678, 719, 783, 950, 951, 978, 1024, 1134, 1157, 1200, 1268, 1313, 1320, 1339, 1434, 1458, 1477, 1504, 1519, 1528, 1754, 2179, 3044, 3054, 3116, 3125, 3130, 3185, 3203, 3462
Zero-point energy: 3.584 eV
Entropy at 298.15 K (vibrations below 60 cm^-1 counted as 60): 423.3 J/(mol K)
Rotational constants (GHz): 1.633, 1.050, 0.790

17
C6H8ClNO
C -0.2699 -1.3327 2.8486
N 0.4543 0.4358 -0.5616
C 1.2059 1.3721 -1.3830
H 0.3136 -1.5632 -0.0076
C -1.5211 -0.1221 0.8306
H 1.0404 2.3726 -1.0025
Cl -0.2583 -1.5107 -2.2986
H -1.8818 -0.8618 0.1127
H 0.8770 1.3230 -2.4217
H -2.3782 0.4345 1.2003
C -0.8425 -0.7888 1.9389
C 0.6476 -0.9382 -0.8243
O -0.9203 2.0868 0.1624
H 1.6918 -1.1307 -1.0427
H 2.2639 1.1240 -1.3285
C -0.6466 0.9065 0.1173
H 0.2244 -1.8070 3.6596

C[C@@](CCO)(Oc1ccncc1O)S(C)(=O)=O, C10H15NO5S

Vibrational wavenumbers, cm⁻¹: 35, 66, 77, 89, 113, 164, 172, 176, 202, 209, 223, 237, 259, 269, 306, 319, 336, 353, 360, 378, 449, 458, 461, 510, 514, 548, 571, 602, 639, 668, 709, 746, 774, 798, 824, 842, 874, 877, 927, 939, 966, 969, 972, 1006, 1038, 1078, 1097, 1132, 1161, 1174, 1195, 1213, 1228, 1247, 1250, 1288, 1296, 1322, 1341, 1352, 1368, 1371, 1396, 1419, 1454, 1460, 1465, 1478, 1480, 1496, 1506, 1524, 1535, 1628, 1639, 3044, 3061, 3068, 3075, 3092, 3127, 3143, 3162, 3172, 3179, 3188, 3189, 3232, 3587, 3842
Zero-point energy: 6.929 eV
Entropy at 298.15 K (vibrations below 60 cm^-1 counted as 60): 543.2 J/(mol K)
Rotational constants (GHz): 0.611, 0.388, 0.272

32
C10H15NO5S
H 0.3740 -1.8879 2.3196
O -0.1706 -0.3059 -0.5170
H 1.9610 -1.0242 -1.8446
N -1.2966 3.3990 -2.0762
H 2.2798 -2.4552 -0.8136
C -0.0795 2.8984 -2.3079
H 3.6120 -1.3523 -1.2385
H 0.4622 1.6088 1.3168
H -2.3452 0.0409 0.4484
O 2.6835 0.9225 0.0584
O -2.7035 0.8385 0.0227
H -3.0336 -1.7945 1.5553
C -1.2400 -2.3294 0.9699
C 0.1741 -1.8722 1.2502
H -0.8050 0.5919 2.0503
C -1.7744 1.4625 -0.7284
C -2.1124 2.6887 -1.3044
H 0.8353 -2.6141 0.8017
C 0.2348 0.6320 1.7364
O 2.9547 -1.0604 1.5287
O -2.1603 -1.3971 1.5423
H 1.3589 1.3360 -1.9873
H -1.4079 -2.4033 -0.1049
C 0.3602 1.6902 -1.7877
S 2.3182 -0.4187 0.4130
H 0.5733 3.4887 -2.9359
C 0.5089 -0.4667 0.7265
H -3.1003 3.0888 -1.1151
C -0.4989 0.9601 -0.9795
H 0.8690 0.4740 2.6074
C 2.5480 -1.4251 -1.0250
H -1.3797 -3.3139 1.4183

N#CC(=O)/C=C/[C@@H](O)CO, C6H7NO3

Vibrational wavenumbers, cm⁻¹: 43, 80, 94, 141, 160, 196, 248, 259, 296, 303, 371, 430, 486, 521, 608, 666, 716, 769, 872, 906, 1003, 1017, 1065, 1098, 1173, 1226, 1227, 1247, 1273, 1297, 1328, 1372, 1433, 1456, 1515, 1693, 1731, 2268, 2986, 3023, 3077, 3159, 3220, 3810, 3868
Zero-point energy: 3.455 eV
Entropy at 298.15 K (vibrations below 60 cm^-1 counted as 60): 427.7 J/(mol K)
Rotational constants (GHz): 2.811, 0.597, 0.511

17
C6H7NO3
C -1.4173 0.6829 -2.4160
H 2.1042 0.1657 1.0167
H -0.6847 -1.5356 2.1435
C -0.4836 1.7762 -2.7858
H 1.5015 -1.4162 0.4532
O -0.9822 -1.0809 1.3497
H 0.3904 1.3201 -0.5479
C 1.3741 -0.6271 1.1977
H -1.9033 -0.7081 -0.8249
C -0.0358 -0.0715 1.0950
O -2.2669 0.3408 -3.2051
N 0.2521 2.6245 -3.0645
C -0.2703 0.5102 -0.2559
H -0.1274 0.7334 1.8366
C -1.2252 0.0893 -1.0917
O 1.4863 -1.1422 2.5160
H 2.2883 -1.6614 2.5832